# Conformers, calculated (gas phase, atoms numbered as in the SMILES, hydrogens last, machine-learned potential, ±0.4 kJ/mol)

## CC(C)/C=C\C=C\C#N

conformer: shape | energy above the lowest (kJ/mol)
- 1: C1-C2-C4-C5 119°; C4-C5-C6-C7 179° | 0.00
- 2: C1-C2-C4-C5 64°; C4-C5-C6-C7 180° | 13.13
- 3: C1-C2-C4-C5 106°; C4-C5-C6-C7 -38° | 13.84
- 4: C1-C2-C4-C5 -38°; C4-C5-C6-C7 -180° | 15.72

## CC(=O)N[C@@H](Nc1cocn1)c1ncnc2ccccc12

- 1: C1-C2-N4-C5 -171°; C2-N4-C5-N6 114°; N4-C5-N6-C7 -87°; C5-N6-C7-C8 14°; N4-C5-C12-N13 -113° | 0.00
- 2: C1-C2-N4-C5 -180°; C2-N4-C5-N6 66°; N4-C5-N6-C7 60°; C5-N6-C7-C8 20°; N4-C5-C12-N13 -7° | 0.87
- 3: C1-C2-N4-C5 -180°; C2-N4-C5-N6 58°; N4-C5-N6-C7 58°; C5-N6-C7-C8 -122°; N4-C5-C12-N13 -4°; hydrogen bond N6-H···O3 2.23 Å | 1.36
- 4: C1-C2-N4-C5 170°; C2-N4-C5-N6 116°; N4-C5-N6-C7 -66°; C5-N6-C7-C8 -15°; N4-C5-C12-N13 -22° | 1.94

## O[C@@H](c1cccc2cnnnc12)[C@@H]1COc2nn[nH]c21

- 1: H21-O1-C2-C3 -55°; O1-C2-C3-C4 -132°; O1-C2-C13-C14 172°; hydrogen bond O1-H···N11 2.04 Å | 0.00
- 2: H21-O1-C2-C3 -39°; O1-C2-C3-C4 -148°; O1-C2-C13-C14 -76°; hydrogen bond O1-H···N11 1.90 Å | 0.64
- 3: H21-O1-C2-C3 71°; O1-C2-C3-C4 24°; O1-C2-C13-C14 -53° | 2.49
- 4: H21-O1-C2-C3 -70°; O1-C2-C3-C4 -123°; O1-C2-C13-C14 78°; hydrogen bond O1-H···N11 2.30 Å; hydrogen bond N19-H···N11 2.27 Å | 3.20
- 5: H21-O1-C2-C3 -162°; O1-C2-C3-C4 17°; O1-C2-C13-C14 59° | 5.80

## CCOC[C@@H](CC(=O)OC)[C@@H]1CC[C@@H](Br)[C@@H]1C=O

- 1: C1-C2-O3-C4 -76°; C2-O3-C4-C5 -179°; O3-C4-C5-C6 160°; C4-C5-C6-C7 73°; C5-C6-C7-O8 105° | 0.00
- 2: C1-C2-O3-C4 -180°; C2-O3-C4-C5 179°; O3-C4-C5-C6 -67°; C4-C5-C6-C7 -67°; C5-C6-C7-O8 -11° | 1.87
- 3: C1-C2-O3-C4 73°; C2-O3-C4-C5 170°; O3-C4-C5-C6 -67°; C4-C5-C6-C7 -62°; C5-C6-C7-O8 101° | 2.46
- 4: C1-C2-O3-C4 -174°; C2-O3-C4-C5 -179°; O3-C4-C5-C6 -61°; C4-C5-C6-C7 66°; C5-C6-C7-O8 64° | 3.40
- 5: C1-C2-O3-C4 177°; C2-O3-C4-C5 -176°; O3-C4-C5-C6 52°; C4-C5-C6-C7 -84°; C5-C6-C7-O8 -44° | 3.91

## CCOC[C@@H](CC(=O)OC)[C@H]1CC[C@@H](Br)[C@H]1C=O

- 1: C1-C2-O3-C4 179°; C2-O3-C4-C5 178°; O3-C4-C5-C6 -69°; C4-C5-C6-C7 68°; C5-C6-C7-O8 68° | 0.00
- 2: C1-C2-O3-C4 79°; C2-O3-C4-C5 -179°; O3-C4-C5-C6 -61°; C4-C5-C6-C7 -64°; C5-C6-C7-O8 -14° | 8.58
- 3: C1-C2-O3-C4 85°; C2-O3-C4-C5 86°; O3-C4-C5-C6 56°; C4-C5-C6-C7 65°; C5-C6-C7-O8 17° | 13.79
- 4: C1-C2-O3-C4 72°; C2-O3-C4-C5 173°; O3-C4-C5-C6 167°; C4-C5-C6-C7 64°; C5-C6-C7-O8 81° | 15.17
- 5: C1-C2-O3-C4 180°; C2-O3-C4-C5 -177°; O3-C4-C5-C6 64°; C4-C5-C6-C7 -155°; C5-C6-C7-O8 28° | 15.66

## C=CO[C@@H](O)/C=C/S

- 1: C1-C2-O3-C4 -8°; C2-O3-C4-O5 71°; O3-C4-O5-H13 70°; O3-C4-C6-C7 2°; C6-C7-S8-H16 179° | 0.00
- 2: C1-C2-O3-C4 177°; C2-O3-C4-O5 66°; O3-C4-O5-H13 68°; O3-C4-C6-C7 1°; C6-C7-S8-H16 0° | 0.22
- 3: C1-C2-O3-C4 -177°; C2-O3-C4-O5 66°; O3-C4-O5-H13 63°; O3-C4-C6-C7 -143°; C6-C7-S8-H16 -2° | 1.14
- 4: C1-C2-O3-C4 178°; C2-O3-C4-O5 65°; O3-C4-O5-H13 69°; O3-C4-C6-C7 2°; C6-C7-S8-H16 177° | 1.18
- 5: C1-C2-O3-C4 -178°; C2-O3-C4-O5 67°; O3-C4-O5-H13 62°; O3-C4-C6-C7 -141°; C6-C7-S8-H16 176° | 2.51

16
C=CO[C@@H](O)/C=C/S conformer 1, 0.00 kJ/mol
C -0.4046 2.8182 0.1148
C -0.6727 1.7528 0.8665
O -0.2951 0.4592 0.6552
C 0.3134 0.1672 -0.5804
O 1.6074 0.6994 -0.6722
C 0.3281 -1.3201 -0.7578
C -0.1950 -2.1766 0.1194
S -0.1301 -3.9135 -0.1069
H 0.2169 2.7836 -0.7648
H -0.8103 3.7679 0.4245
H -1.2544 1.8216 1.7738
H -0.2505 0.6573 -1.3770
H 2.1685 0.1976 -0.0741
H 0.8196 -1.6649 -1.6593
H -0.6863 -1.8166 1.0103
H -0.7549 -4.2331 1.0281

16
C=CO[C@@H](O)/C=C/S conformer 2, 0.22 kJ/mol
C 1.9771 -1.7357 -1.6521
C 1.6550 -1.0892 -0.5377
O 0.4801 -0.3995 -0.4296
C 0.2636 0.1835 0.8338
O 1.2010 1.1914 1.1069
C -1.1370 0.7090 0.8838
C -2.0090 0.5920 -0.1183
S -3.6456 1.2017 -0.1617
H 2.9115 -2.2694 -1.7018
H 1.3230 -1.7346 -2.5103
H 2.2962 -1.0560 0.3334
H 0.4330 -0.5642 1.6125
H 1.0191 1.9216 0.5075
H -1.3966 1.2204 1.8024
H -1.7299 0.0738 -1.0253
H -3.6415 1.7553 1.0564

16
C=CO[C@@H](O)/C=C/S conformer 3, 1.14 kJ/mol
C -2.2765 0.1136 -2.4183
C -1.3828 -0.4750 -1.6319
O -0.7857 0.1950 -0.6010
C 0.1894 -0.5567 0.0945
O 1.2964 -0.8377 -0.7070
C 0.5155 0.2348 1.3250
C 1.7486 0.2978 1.8274
S 2.2628 1.1654 3.2543
H -2.5513 1.1480 -2.2806
H -2.7348 -0.4531 -3.2116
H -1.0731 -1.5047 -1.7581
H -0.2272 -1.5353 0.3471
H 1.7030 0.0042 -0.9364
H -0.3179 0.7385 1.7971
H 2.5613 -0.2327 1.3477
H 1.0723 1.6980 3.5517

16
C=CO[C@@H](O)/C=C/S conformer 4, 1.18 kJ/mol
C 2.5382 0.1279 1.6353
C 1.4828 -0.5711 1.2333
O 0.5427 -0.0292 0.4031
C -0.4852 -0.9184 0.0321
O -1.2639 -1.2992 1.1351
C -1.3167 -0.2685 -1.0285
C -1.0637 0.9405 -1.5304
S -2.0762 1.6782 -2.7558
H 2.6880 1.1502 1.3234
H 3.2580 -0.3340 2.2902
H 1.2967 -1.5908 1.5443
H -0.0459 -1.8520 -0.3273
H -1.7631 -0.5260 1.4148
H -2.1707 -0.8483 -1.3563
H -0.2069 1.5053 -1.1957
H -1.4140 2.8352 -2.8174